Calculated bond lengths and angles (isolated molecules, atoms numbered as in the SMILES, hydrogens last)

C#C[C@@H](O)Cc1cc([C@@H](O)C[C@H](C)OCC)c(C)s1:

bond: length (Å)
C1#C2: 1.204
C2-C3: 1.463
C3-O4: 1.415
C3-C5: 1.538
C5-C6: 1.494
C6:C7: 1.365
C7:C8: 1.432
C8-C9: 1.503
C9-O10: 1.429
C9-C11: 1.521
C11-C12: 1.515
C12-C13: 1.519
C12-O14: 1.423
O14-C15: 1.414
C15-C16: 1.510
C8:C17: 1.369
C17-C18: 1.496
C17:S19: 1.728
S19:C6: 1.725

angle: value (degrees)
C1-C2-C3: 177.4
C2-C3-O4: 108.3
C2-C3-C5: 110.4
O4-C3-C5: 111.3
C3-C5-C6: 111.1
C5-C6-C7: 128.2
C5-C6-S19: 121.3
C7-C6-S19: 110.3
C6-C7-C8: 113.7
C7-C8-C9: 121.8
C7-C8-C17: 112.4
C9-C8-C17: 125.8
C8-C9-O10: 110.8
C8-C9-C11: 112.1

C#C[C@@H](O)Cc1cc([C@H](O)C[C@H](C)OCC)c(C)s1:

bond: length (Å)
C1#C2: 1.205
C2-C3: 1.466
C3-O4: 1.420
C3-C5: 1.535
C5-C6: 1.495
C6:C7: 1.366
C7:C8: 1.429
C8-C9: 1.512
C9-O10: 1.414
C9-C11: 1.533
C11-C12: 1.518
C12-C13: 1.518
C12-O14: 1.432
O14-C15: 1.419
C15-C16: 1.509
C8:C17: 1.372
C17-C18: 1.501
C17:S19: 1.725
S19:C6: 1.715

angle: value (degrees)
C1-C2-C3: 177.1
C2-C3-O4: 111.4
C2-C3-C5: 111.5
O4-C3-C5: 110.7
C3-C5-C6: 112.9
C5-C6-C7: 127.8
C5-C6-S19: 122.3
C7-C6-S19: 109.9
C6-C7-C8: 114.1
C7-C8-C9: 120.7
C7-C8-C17: 112.1
C9-C8-C17: 127.2
C8-C9-O10: 113.4
C8-C9-C11: 111.1

Sc1ncn[nH]1:

bond: length (Å)
S1-C2: 1.744
C2:N3: 1.318
N3:C4: 1.364
C4:N5: 1.317
N5:N6: 1.358
N6:C2: 1.344

angle: value (degrees)
S1-C2-N3: 127.0
S1-C2-N6: 122.8
N3-C2-N6: 110.2
C2-N3-C4: 102.4
N3-C4-N5: 115.5
C4-N5-N6: 101.7
N5-N6-C2: 110.2

C=C[C@@H](S)N=C=O:

bond: length (Å)
C1=C2: 1.330
C2-C3: 1.497
C3-S4: 1.826
C3-N5: 1.441
N5=C6: 1.209
C6=O7: 1.166

angle: value (degrees)
C1-C2-C3: 124.4
C2-C3-S4: 110.5
C2-C3-N5: 111.3
S4-C3-N5: 113.8
C3-N5-C6: 131.7
N5-C6-O7: 173.3

NC(=O)c1[nH]nc(F)c1S(=O)(=O)C/C=N\C1CCCCC1:

bond: length (Å)
N1-C2: 1.335
C2=O3: 1.222
C2-C4: 1.500
C4:N5: 1.340
N5:N6: 1.342
N6:C7: 1.311
C7-F8: 1.315
C7:C9: 1.410
C9-S10: 1.739
S10=O11: 1.439
S10=O12: 1.426
S10-C13: 1.777
C13-C14: 1.509
C14=N15: 1.269
N15-C16: 1.452
C16-C17: 1.525
C17-C18: 1.524
C18-C19: 1.525
C19-C20: 1.525
C20-C21: 1.526
C9:C4: 1.398
C21-C16: 1.526

angle: value (degrees)
N1-C2-O3: 125.1
N1-C2-C4: 117.9
O3-C2-C4: 117.1
C2-C4-N5: 114.2
C2-C4-C9: 140.4
N5-C4-C9: 105.4
C4-N5-N6: 114.9
N5-N6-C7: 102.9
N6-C7-F8: 120.4
N6-C7-C9: 113.7
F8-C7-C9: 125.8
C7-C9-S10: 124.1
C7-C9-C4: 103.1
S10-C9-C4: 132.8